Bond lengths and angles (calculated, gas phase, atoms numbered as in the SMILES, hydrogens last)

**c1[nH]nnc1CS[C@@H]1CCC[C@@H]2CCC[C@H]2CC1**

bond: length (Å)
C1:N2: 1.349
N2:N3: 1.339
N3:N4: 1.303
N4:C5: 1.364
C5-C6: 1.485
C6-S7: 1.815
S7-C8: 1.827
C8-C9: 1.532
C9-C10: 1.535
C10-C11: 1.530
C11-C12: 1.519
C12-C13: 1.531
C13-C14: 1.542
C14-C15: 1.543
C15-C16: 1.533
C16-C17: 1.532
C17-C18: 1.537
C5:C1: 1.373
C18-C8: 1.534
C16-C12: 1.531
C1-H19: 1.074
N2-H20: 1.004
C6-H21: 1.089
C6-H22: 1.088
C8-H23: 1.093
C9-H24: 1.094
C9-H25: 1.090
C10-H26: 1.091
C10-H27: 1.090
C11-H28: 1.095
C11-H29: 1.094
C12-H30: 1.096
C13-H31: 1.093
C13-H32: 1.090
C14-H33: 1.089
C14-H34: 1.089
C15-H35: 1.090
C15-H36: 1.093
C16-H37: 1.097
C17-H38: 1.092
C17-H39: 1.090
C18-H40: 1.091
C18-H41: 1.093

angle: value (degrees)
N2-C1-C5: 103.9
C1-N2-N3: 111.8
N2-N3-N4: 106.8
N3-N4-C5: 109.4
N4-C5-C6: 121.5
N4-C5-C1: 108.1
C6-C5-C1: 130.4
C5-C6-S7: 113.6
C6-S7-C8: 100.9
S7-C8-C9: 112.5
S7-C8-C18: 106.8
C9-C8-C18: 117.4
C8-C9-C10: 116.6
C9-C10-C11: 114.5

**c1[nH]nnc1CS[C@@H]1CCC[C@H]2CCC[C@@H]2CC1**

bond: length (Å)
C1:N2: 1.349
N2:N3: 1.339
N3:N4: 1.303
N4:C5: 1.365
C5-C6: 1.485
C6-S7: 1.817
S7-C8: 1.824
C8-C9: 1.526
C9-C10: 1.532
C10-C11: 1.537
C11-C12: 1.524
C12-C13: 1.532
C13-C14: 1.546
C14-C15: 1.539
C15-C16: 1.529
C16-C17: 1.530
C17-C18: 1.536
C5:C1: 1.373
C18-C8: 1.525
C16-C12: 1.535
C1-H19: 1.074
N2-H20: 1.004
C6-H21: 1.088
C6-H22: 1.089
C8-H23: 1.090
C9-H24: 1.094
C9-H25: 1.093
C10-H26: 1.091
C10-H27: 1.090
C11-H28: 1.095
C11-H29: 1.093
C12-H30: 1.099
C13-H31: 1.090
C13-H32: 1.093
C14-H33: 1.089
C14-H34: 1.089
C15-H35: 1.090
C15-H36: 1.094
C16-H37: 1.096
C17-H38: 1.093
C17-H39: 1.091
C18-H40: 1.093
C18-H41: 1.091

angle: value (degrees)
N2-C1-C5: 103.9
C1-N2-N3: 111.8
N2-N3-N4: 106.8
N3-N4-C5: 109.5
N4-C5-C6: 121.3
N4-C5-C1: 108.0
C6-C5-C1: 130.6
C5-C6-S7: 113.2
C6-S7-C8: 101.0
S7-C8-C9: 105.7
S7-C8-C18: 110.7
C9-C8-C18: 116.3
C8-C9-C10: 115.9
C9-C10-C11: 114.9

**c1[nH]nnc1O[C@@H]1CCC[C@@H]2NCSC[C@@H]2NC1**

bond: length (Å)
C1:N2: 1.354
N2:N3: 1.330
N3:N4: 1.312
N4:C5: 1.354
C5-O6: 1.340
O6-C7: 1.443
C7-C8: 1.523
C8-C9: 1.535
C9-C10: 1.534
C10-C11: 1.525
C11-N12: 1.472
N12-C13: 1.433
C13-S14: 1.852
S14-C15: 1.816
C15-C16: 1.527
C16-N17: 1.460
N17-C18: 1.451
C5:C1: 1.376
C18-C7: 1.521
C16-C11: 1.549
C1-H19: 1.072
N2-H20: 1.004
C7-H21: 1.091
C8-H22: 1.091
C8-H23: 1.092
C9-H24: 1.095
C9-H25: 1.091
C10-H26: 1.090
C10-H27: 1.091
C11-H28: 1.094
N12-H29: 1.011
C13-H30: 1.088
C13-H31: 1.086
C15-H32: 1.091
C15-H33: 1.089
C16-H34: 1.092
N17-H35: 1.012
C18-H36: 1.091
C18-H37: 1.099

angle: value (degrees)
N2-C1-C5: 102.7
C1-N2-N3: 112.4
N2-N3-N4: 106.9
N3-N4-C5: 108.6
N4-C5-O6: 124.4
N4-C5-C1: 109.4
O6-C5-C1: 126.2
C5-O6-C7: 115.6
O6-C7-C8: 110.8
O6-C7-C18: 103.7
C8-C7-C18: 114.6
C7-C8-C9: 115.5
C8-C9-C10: 117.9
C9-C10-C11: 116.6

**c1[nH]nnc1S[C@@H]1CCC[C@H]1CCC[C@H]1CCCCN1**

bond: length (Å)
C1:N2: 1.346
N2:N3: 1.343
N3:N4: 1.299
N4:C5: 1.373
C5-S6: 1.745
S6-C7: 1.830
C7-C8: 1.546
C8-C9: 1.530
C9-C10: 1.524
C10-C11: 1.531
C11-C12: 1.520
C12-C13: 1.528
C13-C14: 1.529
C14-C15: 1.526
C15-C16: 1.531
C16-C17: 1.525
C17-C18: 1.524
C18-C19: 1.525
C19-N20: 1.458
C5:C1: 1.375
C11-C7: 1.545
N20-C15: 1.465
C1-H21: 1.074
N2-H22: 1.004
C7-H23: 1.093
C8-H24: 1.092
C8-H25: 1.089
C9-H26: 1.093
C9-H27: 1.089
C10-H28: 1.095
C10-H29: 1.089
C11-H30: 1.088
C12-H31: 1.091
C12-H32: 1.096
C13-H33: 1.094
C13-H34: 1.094
C14-H35: 1.093
C14-H36: 1.092
C15-H37: 1.099
C16-H38: 1.096
C16-H39: 1.093
C17-H40: 1.095
C17-H41: 1.091
C18-H42: 1.092
C18-H43: 1.094
C19-H44: 1.091
C19-H45: 1.095
N20-H46: 1.017

angle: value (degrees)
N2-C1-C5: 104.2
C1-N2-N3: 111.6
N2-N3-N4: 107.1
N3-N4-C5: 109.3
N4-C5-S6: 124.1
N4-C5-C1: 107.8
S6-C5-C1: 128.1
C5-S6-C7: 101.2
S6-C7-C8: 113.6
S6-C7-C11: 114.3
C8-C7-C11: 106.4
C7-C8-C9: 105.0
C8-C9-C10: 102.5
C9-C10-C11: 103.4